Computed bonds broken and formed (gas phase, 298.15 K, bond dissociation enthalpies in kJ/mol, from a machine-learned potential, ±2 kJ/mol)

CC(=O)NN1CCOC(S)C1 + [H][H] → C + O=CNN1CCOC(S)C1: ΔH -31 kJ/mol
  broken: C-C in CC(=O)NN1CCOC(S)C1 365, H-H in [H][H] 435
  formed: C-H in C 438, C-H in O=CNN1CCOC(S)C1 393